Calculated conformers (isolated molecules, atoms numbered as in the SMILES, hydrogens last, ±0.004 eV):

COc1cc(C[C@@](C)(O)c2nnc3c(n2)[C@@](N)(Br)CS3)cnn1:

{"conformer": "1", "shape": "C1-O2-C3-C4 -179°; C4-C5-C6-C7 76°; C5-C6-C7-C8 172°; C6-C7-O9-H33 120°; C6-C7-C10-N11 -119°; hydrogen bond O9-H···N11 1.96 Å", "energy_above_the_lowest_ev": 0.000}
{"conformer": "2", "shape": "C1-O2-C3-C4 -179°; C4-C5-C6-C7 66°; C5-C6-C7-C8 165°; C6-C7-O9-H33 150°; C6-C7-C10-N11 -144°; hydrogen bond O9-H···N11 2.06 Å; hydrogen bond N17-H···N22 2.28 Å", "energy_above_the_lowest_ev": 0.038}
{"conformer": "3", "shape": "C1-O2-C3-C4 -180°; C4-C5-C6-C7 -77°; C5-C6-C7-C8 -58°; C6-C7-O9-H33 115°; C6-C7-C10-N11 -116°; hydrogen bond O9-H···N11 1.96 Å", "energy_above_the_lowest_ev": 0.097}
{"conformer": "4", "shape": "C1-O2-C3-C4 -179°; C4-C5-C6-C7 104°; C5-C6-C7-C8 -58°; C6-C7-O9-H33 118°; C6-C7-C10-N11 -119°; hydrogen bond O9-H···N11 1.96 Å", "energy_above_the_lowest_ev": 0.114}
{"conformer": "5", "shape": "C1-O2-C3-C4 -180°; C4-C5-C6-C7 -80°; C5-C6-C7-C8 -60°; C6-C7-O9-H33 138°; C6-C7-C10-N11 49°; hydrogen bond O9-H···N15 2.03 Å", "energy_above_the_lowest_ev": 0.168}

COc1cc(C[C@@](C)(O)c2nnc3c(n2)[C@](N)(Br)CS3)cnn1:

{"conformer": "1", "shape": "C1-O2-C3-C4 -178°; C4-C5-C6-C7 85°; C5-C6-C7-C8 -174°; C6-C7-O9-H33 85°; C6-C7-C10-N11 89°; hydrogen bond O9-H···N15 2.12 Å; hydrogen bond N17-H···N22 2.16 Å", "energy_above_the_lowest_ev": 0.000}
{"conformer": "2", "shape": "C1-O2-C3-C4 -179°; C4-C5-C6-C7 81°; C5-C6-C7-C8 174°; C6-C7-O9-H33 96°; C6-C7-C10-N11 77°; hydrogen bond O9-H···N15 2.03 Å", "energy_above_the_lowest_ev": 0.015}
{"conformer": "3", "shape": "C1-O2-C3-C4 179°; C4-C5-C6-C7 106°; C5-C6-C7-C8 -55°; C6-C7-O9-H33 110°; C6-C7-C10-N11 -113°; hydrogen bond O9-H···N11 1.97 Å", "energy_above_the_lowest_ev": 0.061}
{"conformer": "4", "shape": "C1-O2-C3-C4 -180°; C4-C5-C6-C7 102°; C5-C6-C7-C8 -59°; C6-C7-O9-H33 112°; C6-C7-C10-N11 -114°; hydrogen bond O9-H···N11 1.97 Å", "energy_above_the_lowest_ev": 0.062}
{"conformer": "5", "shape": "C1-O2-C3-C4 179°; C4-C5-C6-C7 104°; C5-C6-C7-C8 -57°; C6-C7-O9-H33 119°; C6-C7-C10-N11 63°; hydrogen bond O9-H···N15 1.99 Å", "energy_above_the_lowest_ev": 0.126}

O=C(CCF)/N=C/Cl:

{"conformer": "1", "shape": "O1-C2-C3-C4 138°; C2-C3-C4-F5 -57°; O1-C2-N6-C7 -58°", "energy_above_the_lowest_ev": 0.000}
{"conformer": "2", "shape": "O1-C2-C3-C4 27°; C2-C3-C4-F5 70°; O1-C2-N6-C7 -52°", "energy_above_the_lowest_ev": 0.008}
{"conformer": "3", "shape": "O1-C2-C3-C4 3°; C2-C3-C4-F5 180°; O1-C2-N6-C7 -47°", "energy_above_the_lowest_ev": 0.022}
{"conformer": "4", "shape": "O1-C2-C3-C4 1°; C2-C3-C4-F5 -180°; O1-C2-N6-C7 -1°", "energy_above_the_lowest_ev": 0.066}
{"conformer": "5", "shape": "O1-C2-C3-C4 106°; C2-C3-C4-F5 179°; O1-C2-N6-C7 48°", "energy_above_the_lowest_ev": 0.066}

O=C(CCF)/N=C\Cl:

{"conformer": "1", "shape": "O1-C2-C3-C4 3°; C2-C3-C4-F5 180°; O1-C2-N6-C7 -89°", "energy_above_the_lowest_ev": 0.000}
{"conformer": "2", "shape": "O1-C2-C3-C4 18°; C2-C3-C4-F5 74°; O1-C2-N6-C7 88°", "energy_above_the_lowest_ev": 0.018}
{"conformer": "3", "shape": "O1-C2-C3-C4 -157°; C2-C3-C4-F5 61°; O1-C2-N6-C7 72°", "energy_above_the_lowest_ev": 0.044}
{"conformer": "4", "shape": "O1-C2-C3-C4 -85°; C2-C3-C4-F5 -69°; O1-C2-N6-C7 72°", "energy_above_the_lowest_ev": 0.054}